Dissociation curves of O=S(=O)(O)CS and CC=O, H···O (calculated, isolated molecules, molecules kept rigid in the shapes that they have in contact, zero with the same shapes far apart, from a machine-learned potential, ±0.1 kcal/mol):

| distance (Å) | energy (kcal/mol) |
| --- | --- |
| 1.26 | -4.0 |
| 1.46 | -12.6 |
| 1.66 | -14.4 |
| 1.86 | -13.5 |
| 2.06 | -11.7 |
| 2.36 | -8.9 |
| 2.66 | -6.7 |
| 3.16 | -4.1 |
| 3.66 | -2.7 |
| 4.66 | -1.3 |
| 5.66 | -0.7 |
| 7.66 | -0.3 |